## Bonds broken and formed, computed (gas phase, 298.15 K, bond dissociation enthalpies in kJ/mol, machine-learned potential, ±2 kJ/mol)

CCCC(N)CC#N + hydrogen bromide, Br → N#CCC(N)CCCBr + hydrogen, [H][H]
Broken: C-H in CCCC(N)CC#N 425.0, Br-H in hydrogen bromide, Br 364.7
Formed: C-Br in N#CCC(N)CCCBr 301.6, H-H in hydrogen, [H][H] 435.4
ΔH = 789.7 - 737.0 = 52.7 kJ/mol

OCc1cscc1O + methane, C → ethanol, CCO + Oc1ccsc1
Broken: C-C in OCc1cscc1O 442.1, C-H in methane, C 438.0
Formed: C-C in ethanol, CCO 363.9, C-H in Oc1ccsc1 485.7
ΔH = 880.1 - 849.6 = 30.5 kJ/mol